Proton affinities of NCOC(=O)NCc1ccccc1 (calculated, isolated molecules, 298.15 K, ±2 kJ/mol)

| ion formed | atom | proton affinity (kJ/mol) |
| --- | --- | --- |
| [NH3+]COC(=O)NCc1ccccc1 | N | 918.8 |
| NCOC(=[OH+])NCc1ccccc1 | O | 912.6 |